**Geometry and vibrations (computed, gas phase, Å, at the energy minimum)**

**CC(=O)CCBOC(C)=O, C6H11BO3**

21
C6H11BO3
O -0.216 0.096 3.744
C 0.465 1.110 -0.384
C 1.984 -0.309 -3.006
H -2.101 -2.012 2.472
H 0.019 2.011 -0.820
B 0.034 1.036 1.114
C 0.120 -0.110 -1.245
H 1.544 1.309 -0.400
O -0.145 0.645 -3.485
C -0.928 -0.291 2.868
H 0.592 -1.002 -0.831
C -2.187 -1.081 3.029
H 2.036 -1.399 -2.997
H -2.363 -1.281 4.079
O -0.642 -0.081 1.535
H 2.685 0.051 -2.252
H -3.019 -0.523 2.605
C 0.578 0.117 -2.668
H -0.957 -0.264 -1.256
H 2.264 0.061 -3.987
H 0.237 1.917 1.886

Vibrational wavenumbers, cm⁻¹: 26, 36, 57, 75, 115, 124, 134, 157, 181, 220, 374, 402, 501, 548, 574, 593, 617, 644, 805, 824, 868, 904, 947, 1006, 1020, 1030, 1070, 1079, 1130, 1147, 1236, 1241, 1272, 1312, 1319, 1373, 1396, 1410, 1441, 1471, 1478, 1485, 1486, 1492, 1772, 1837, 2653, 3007, 3041, 3042, 3056, 3065, 3110, 3119, 3138, 3164, 3185
Zero-point energy: 4.576 eV
Entropy at 298.15 K (vibrations below 60 cm^-1 counted as 60): 465.4 J/(mol K)
Rotational constants (GHz): 3.458, 0.461, 0.444

**CC(=O)CCBc1ccco1, C8H11BO2**

22
C8H11BO2
C 0.631 -0.441 -2.773
H 1.291 -0.585 -4.916
C -0.504 -0.247 0.308
C 2.590 -1.309 -3.321
H -1.018 0.345 -0.450
H 1.681 -1.177 0.652
C -1.921 1.544 3.493
C -0.493 0.500 1.634
H -1.241 2.395 3.515
H -1.128 -1.144 0.431
O -2.878 0.600 1.529
H -0.344 0.013 -2.810
H 0.014 -0.082 2.410
C -1.871 0.858 2.150
C 1.474 -0.749 -3.870
O 2.500 -1.370 -1.985
H 0.075 1.432 1.561
C 1.278 -0.831 -1.623
B 0.895 -0.773 -0.153
H -1.592 0.848 4.265
H 3.495 -1.696 -3.754
H -2.935 1.868 3.707

Vibrational wavenumbers, cm⁻¹: 20, 35, 57, 71, 106, 150, 175, 206, 253, 358, 441, 468, 574, 604, 618, 653, 715, 782, 784, 840, 861, 899, 906, 921, 939, 948, 984, 1021, 1056, 1059, 1105, 1118, 1168, 1185, 1197, 1230, 1257, 1305, 1346, 1388, 1401, 1424, 1444, 1459, 1476, 1486, 1487, 1596, 1776, 2605, 2991, 3023, 3044, 3055, 3081, 3115, 3163, 3253, 3264, 3281
Zero-point energy: 4.787 eV
Entropy at 298.15 K (vibrations below 60 cm^-1 counted as 60): 453.6 J/(mol K)
Rotational constants (GHz): 4.083, 0.367, 0.345